Conformers (computed, gas phase, atoms numbered as in the SMILES, hydrogens last, ±0.4 kJ/mol):

**C[C@@H]1C[C@@]2(S(N)(=O)=O)C[C@H](C)N[C@]2(C(F)F)C[C@H]1N**

conformer: shape | ΔE (kJ/mol)
- 1: C3-C4-S5-N6 71°; C4-S5-N6-H26 -126°; N12-C13-C14-F15 -48°; C17-C18-N19-H39 -59°; hydrogen bond N12-H···O8 2.24 Å | 0.0
- 2: C3-C4-S5-N6 -173°; C4-S5-N6-H26 30°; N12-C13-C14-F15 -46°; C17-C18-N19-H39 55°; hydrogen bond N6-H···N12 2.10 Å | 2.0
- 3: C3-C4-S5-N6 -179°; C4-S5-N6-H26 -87°; N12-C13-C14-F15 -163°; C17-C18-N19-H39 73°; hydrogen bond N6-H···N12 2.15 Å | 7.7
- 4: C3-C4-S5-N6 67°; C4-S5-N6-H26 115°; N12-C13-C14-F15 -51°; C17-C18-N19-H39 54° | 9.9
- 5: C3-C4-S5-N6 69°; C4-S5-N6-H26 -119°; N12-C13-C14-F15 -64°; C17-C18-N19-H39 59°; hydrogen bond N12-H···O8 2.19 Å | 11.2

**C[C@@H]1C[C@]2(S(N)(=O)=O)C[C@@H](C)[C@@H](N)C[C@@]2(C(F)F)N1**

- 1: C3-C4-S5-N6 64°; C4-S5-N6-H26 -90°; C10-C12-N13-H35 -58°; C14-C15-C16-F17 74°; hydrogen bond N6-H···N19 2.18 Å; hydrogen bond N13-H···O8 2.13 Å | 0.0
- 2: C3-C4-S5-N6 -56°; C4-S5-N6-H26 -127°; C10-C12-N13-H35 61°; C14-C15-C16-F17 63°; hydrogen bond N13-H···O7 2.19 Å | 4.2
- 3: C3-C4-S5-N6 -151°; C4-S5-N6-H26 149°; C10-C12-N13-H35 -62°; C14-C15-C16-F17 -165°; hydrogen bond N6-H···N13 1.88 Å; hydrogen bond N19-H···O7 2.21 Å | 5.9
- 4: C3-C4-S5-N6 -59°; C4-S5-N6-H26 117°; C10-C12-N13-H35 -168°; C14-C15-C16-F17 54° | 12.0
- 5: C3-C4-S5-N6 42°; C4-S5-N6-H26 81°; C10-C12-N13-H35 75°; C14-C15-C16-F17 -41°; hydrogen bond N13-H···O8 2.28 Å | 12.9

**CCO[C@@H]1C[C@@H](C(=O)OC(=O)O)CO[C@@]1(Cc1ncno1)C(N)=O**

- 1: C1-C2-O3-C4 -176°; C2-O3-C4-C5 -87°; C5-C6-C7-O8 -103°; C6-C7-O9-C10 -178°; C7-O9-C10-O11 -180°; O3 on C4 axial; C7 on C6 equatorial; C16 on C15 equatorial; C22 on C15 axial; hydrogen bond O12-H···O8 1.66 Å | 0.0
- 2: C1-C2-O3-C4 -176°; C2-O3-C4-C5 -87°; C5-C6-C7-O8 113°; C6-C7-O9-C10 157°; C7-O9-C10-O11 -34°; O3 on C4 axial; C7 on C6 equatorial; C16 on C15 equatorial; C22 on C15 axial | 6.7
- 3: C1-C2-O3-C4 -178°; C2-O3-C4-C5 -87°; C5-C6-C7-O8 -110°; C6-C7-O9-C10 -155°; C7-O9-C10-O11 35°; O3 on C4 axial; C7 on C6 equatorial; C16 on C15 equatorial; C22 on C15 axial | 12.1
- 4: C1-C2-O3-C4 71°; C2-O3-C4-C5 -112°; C5-C6-C7-O8 114°; C6-C7-O9-C10 155°; C7-O9-C10-O11 -33°; O3 on C4 axial; C7 on C6 equatorial; C16 on C15 equatorial; C22 on C15 axial | 17.0
- 5: C1-C2-O3-C4 115°; C2-O3-C4-C5 -74°; C5-C6-C7-O8 117°; C6-C7-O9-C10 -160°; C7-O9-C10-O11 36°; O3 on C4 axial; C7 on C6 equatorial; C16 on C15 equatorial; C22 on C15 axial; hydrogen bond N23-H···N18 2.14 Å | 18.8

**CCO[C@@H]1C[C@H](C(=O)OC(=O)O)CO[C@@]1(Cc1ncno1)C(N)=O**

- 1: C1-C2-O3-C4 -171°; C2-O3-C4-C5 -128°; C5-C6-C7-O8 -7°; C6-C7-O9-C10 -160°; C7-O9-C10-O11 33°; O3 on C4 equatorial; C7 on C6 equatorial; C16 on C15 axial; C22 on C15 equatorial | 0.0
- 2: C1-C2-O3-C4 71°; C2-O3-C4-C5 -115°; C5-C6-C7-O8 44°; C6-C7-O9-C10 153°; C7-O9-C10-O11 -30° | 1.7
- 3: C1-C2-O3-C4 78°; C2-O3-C4-C5 -128°; C5-C6-C7-O8 -5°; C6-C7-O9-C10 -161°; C7-O9-C10-O11 36°; O3 on C4 equatorial; C7 on C6 equatorial; C16 on C15 axial; C22 on C15 equatorial | 3.1
- 4: C1-C2-O3-C4 76°; C2-O3-C4-C5 -125°; C5-C6-C7-O8 -113°; C6-C7-O9-C10 -155°; C7-O9-C10-O11 33°; O3 on C4 equatorial; C7 on C6 equatorial; C16 on C15 axial; C22 on C15 equatorial | 6.0
- 5: C1-C2-O3-C4 -174°; C2-O3-C4-C5 -132°; C5-C6-C7-O8 -7°; C6-C7-O9-C10 -160°; C7-O9-C10-O11 35°; O3 on C4 equatorial; C7 on C6 equatorial; C16 on C15 axial; C22 on C15 equatorial | 8.6

**CC#CCCC(F)(F)F**

- 1: C3-C4-C5-C6 180°; C4-C5-C6-F7 -60° | 0.0
- 2: C3-C4-C5-C6 74°; C4-C5-C6-F7 58° | 5.5

**CO[C@@H]1CCC[C@H]1F**

- 1: C1-O2-C3-C4 -79° | 0.0
- 2: C1-O2-C3-C4 -73° | 1.1
- 3: C1-O2-C3-C4 66° | 14.2
- 4: C1-O2-C3-C4 52° | 17.1